# Calculated heats of reaction (isolated molecules, 298.15 K, ±0.03 eV)

reaction	type	reaction enthalpy (eV)	ΔG (eV)
C[Si](C)(C)N1C(=O)CC(=O)NC1=O + chlorine (ClCl) ⇌ C[Si](C)(C)N1C(=O)NC(=O)C(Cl)C1=O + hydrogen chloride (Cl)	chlorination of a saturated carbon	-0.952	-0.917
C[Si](C)(C)N1C(=O)CC(=O)NC1=O + chlorine (ClCl) ⇌ C[Si](C)(CCl)N1C(=O)CC(=O)NC1=O + hydrogen chloride (Cl)	chlorination of a saturated carbon	-1.127	-1.108
N#CCN1C(=O)CC(=O)NC1=O + water (O) ⇌ NC(=O)CN1C(=O)CC(=O)NC1=O	addition of water to the C≡N bond	-1.001	-0.511
N#Cc1ccc(N2C(=O)CC(=O)NC2=O)cc1 + chlorine (ClCl) ⇌ N#Cc1ccc(N2C(=O)NC(=O)C(Cl)C2=O)cc1 + hydrogen chloride (Cl)	chlorination of a saturated carbon	-0.909	-0.863
N#Cc1ccc(N2C(=O)CC(=O)NC2=O)cc1 + nitric acid (O[N+](=O)[O-]) ⇌ N#Cc1ccc(N2C(=O)CC(=O)NC2=O)c([N+](=O)[O-])c1 + water (O)	nitration of the aromatic ring with nitric acid	-1.078	-0.986
NC(=O)N1C(=O)CC(=O)NC1=O + chlorine (ClCl) ⇌ NC(=O)N1C(=O)NC(=O)C(Cl)C1=O + hydrogen chloride (Cl)	chlorination of a saturated carbon	-0.909	-0.877
NC(=O)N1C(=O)CC(=O)NC1=O + water (O) ⇌ ammonia (N) + O=C1CC(=O)N(C(=O)O)C(=O)N1	hydrolysis of the C(=O)-N bond	0.189	0.198
NCN1C(=O)CC(=O)NC1=O + chlorine (ClCl) ⇌ NC(Cl)N1C(=O)CC(=O)NC1=O + hydrogen chloride (Cl)	chlorination of a saturated carbon	-1.229	-1.187
NCN1C(=O)CC(=O)NC1=O + chlorine (ClCl) ⇌ NCN1C(=O)NC(=O)C(Cl)C1=O + hydrogen chloride (Cl)	chlorination of a saturated carbon	-0.907	-0.873
Nc1ccc(N2C(=O)CC(=O)NC2=O)cc1 + chlorine (ClCl) ⇌ Nc1ccc(N2C(=O)NC(=O)C(Cl)C2=O)cc1 + hydrogen chloride (Cl)	chlorination of a saturated carbon	-0.924	-0.876
Nc1ccc(N2C(=O)CC(=O)NC2=O)cc1 + nitric acid (O[N+](=O)[O-]) ⇌ Nc1ccc(N2C(=O)CC(=O)NC2=O)c([N+](=O)[O-])c1 + water (O)	nitration of the aromatic ring with nitric acid	-1.213	-1.123
O=C(O)CN1C(=O)CC(=O)NC1=O + methylamine (CN) ⇌ CNC(=O)CN1C(=O)CC(=O)NC1=O + water (O)	condensation of the acid with methylamine	-0.314	-0.289
O=C(O)CN1C(=O)CC(=O)NC1=O + chlorine (ClCl) ⇌ O=C(O)CN1C(=O)NC(=O)C(Cl)C1=O + hydrogen chloride (Cl)	chlorination of a saturated carbon	-0.899	-0.855
O=C1CC(=O)N(B(O)O)C(=O)N1 + chlorine (ClCl) ⇌ O=C1NC(=O)N(B(O)O)C(=O)C1Cl + hydrogen chloride (Cl)	chlorination of a saturated carbon	-0.891	-0.852
O=C1CC(=O)N(Br)C(=O)N1 + chlorine (ClCl) ⇌ O=C1NC(=O)N(Br)C(=O)C1Cl + hydrogen chloride (Cl)	chlorination of a saturated carbon	-0.881	-0.839
O=C1CC(=O)N(C(=O)O)C(=O)N1 + methylamine (CN) ⇌ CNC(=O)N1C(=O)CC(=O)NC1=O + water (O)	condensation of the acid with methylamine	-0.453	-0.429
O=C1CC(=O)N(C(=O)O)C(=O)N1 + chlorine (ClCl) ⇌ O=C1NC(=O)N(C(=O)O)C(=O)C1Cl + hydrogen chloride (Cl)	chlorination of a saturated carbon	-0.904	-0.874
O=C1CC(=O)N(C(F)(F)F)C(=O)N1 + chlorine (ClCl) ⇌ O=C1NC(=O)N(C(F)(F)F)C(=O)C1Cl + hydrogen chloride (Cl)	chlorination of a saturated carbon	-0.895	-0.864
O=C1CC(=O)N(C2CC2)C(=O)N1 + chlorine (ClCl) ⇌ O=C1CC(=O)N(C2CC2Cl)C(=O)N1 + hydrogen chloride (Cl)	chlorination of a saturated carbon	-1.168	-1.125
O=C1CC(=O)N(C2CC2)C(=O)N1 + hydrogen ([H][H]) ⇌ CC(C)N1C(=O)CC(=O)NC1=O	opening of the three-membered ring with hydrogen	-1.747	-1.410